**Calculated proton affinities (gas phase, 298.15 K, machine-learned potential, ±0.02 eV)**

CC(CF)Sc1n[nH]c2ccccc12

| ion formed | atom | proton affinity (eV) |
| --- | --- | --- |
| CC(CF)Sc1[nH+][nH]c2ccccc12 | N | 9.689 |
| CC(CF)[SH+]c1n[nH]c2ccccc12 | S | 8.831 |

Oc1nc(C2CC2)cs1

| ion formed | atom | proton affinity (eV) |
| --- | --- | --- |
| Oc1[nH+]c(C2CC2)cs1 | N | 9.508 |
| [OH2+]c1nc(C2CC2)cs1 | O | 7.330 |

CSc1cc(N)[nH]n1

| ion formed | atom | proton affinity (eV) |
| --- | --- | --- |
| CSc1cc(N)[nH][nH+]1 | N | 9.809 |
| C[SH+]c1cc(N)[nH]n1 | S | 8.863 |
| CSc1cc([NH3+])[nH]n1 | N | 8.595 |

CC(C)(C)c1ccc2nc(Cl)[nH]c2c1

| ion formed | atom | proton affinity (eV) |
| --- | --- | --- |
| CC(C)(C)c1ccc2[nH+]c(Cl)[nH]c2c1 | N | 9.775 |

CS(=O)(=O)CC(=O)CCCO

| ion formed | atom | proton affinity (eV) |
| --- | --- | --- |
| CS(=O)(=O)CC(=O)CCC[OH2+] | O | 9.142 |
| CS(=O)(=O)CC(=[OH+])CCCO | O | 9.056 |
| CS(=O)(=[OH+])CC(=O)CCCO | O | 8.931 |

C=C(C=CC#CC)Oc1ccccc1

| ion formed | atom | proton affinity (eV) |
| --- | --- | --- |
| C=C(C=CC#CC)[OH+]c1ccccc1 | O | 8.619 |

CC(=S)N(C)C

| ion formed | atom | proton affinity (eV) |
| --- | --- | --- |
| CC(=[SH+])N(C)C | S | 9.567 |

CC(C)(C)c1cc(O)cc(C=O)c1

| ion formed | atom | proton affinity (eV) |
| --- | --- | --- |
| CC(C)(C)c1cc(O)cc(C=[OH+])c1 | O | 8.825 |
| CC(C)(C)c1cc([OH2+])cc(C=O)c1 | O | 7.673 |